Calculated geometry (isolated molecules, Å, at the energy minimum):

**CS(=O)(=O)COC(=O)CS, C4H8O4S2**

18
CS(=O)(=O)COC(=O)CS
C -0.320 2.004 0.367
S -0.517 0.848 1.682
O -0.122 1.469 2.911
O -1.803 0.232 1.549
C 0.728 -0.413 1.380
O 0.372 -1.223 0.279
C 0.867 -0.849 -0.928
O 1.686 0.015 -1.079
C 0.179 -1.623 -2.012
S -1.460 -0.887 -2.294
H 0.703 2.367 0.358
H -1.016 2.810 0.594
H -0.584 1.530 -0.575
H 1.695 0.064 1.245
H 0.709 -1.032 2.273
H 0.083 -2.672 -1.748
H 0.732 -1.511 -2.939
H -1.932 -1.126 -1.063

Rotational constants (GHz): 1.730, 0.651, 0.577

**C1CN[C@@H]2CC[C@@H]3SCC[C@]32C1, C10H17NS**

29
C1CN[C@@H]2CC[C@@H]3SCC[C@]32C1
C -0.540 0.751 -1.991
C -1.019 -0.677 -2.179
N -0.104 -1.579 -1.492
C 0.040 -1.317 -0.067
C -1.222 -1.518 0.838
C -1.146 -0.445 1.965
C 0.249 0.119 1.753
S 0.785 1.746 2.324
C 2.056 1.820 0.987
C 1.899 0.568 0.095
C 0.451 0.124 0.241
C -0.483 1.090 -0.504
H -1.214 1.439 -2.503
H 0.447 0.856 -2.446
H -2.055 -0.751 -1.816
H -1.026 -0.946 -3.235
H -0.376 -2.541 -1.641
H 0.832 -1.979 0.293
H -1.236 -2.528 1.246
H -2.133 -1.398 0.252
H -1.273 -0.874 2.957
H -1.908 0.322 1.839
H 0.958 -0.610 2.159
H 3.046 1.874 1.433
H 1.888 2.736 0.423
H 2.558 -0.226 0.451
H 2.179 0.795 -0.933
H -0.158 2.119 -0.351
H -1.495 1.028 -0.098

Rotational constants (GHz): 1.431, 0.729, 0.602

**C1CN[C@@H]2CC[C@H]3SCC[C@@]23C1, C10H17NS**

29
C1CN[C@@H]2CC[C@H]3SCC[C@@]23C1
C 2.246 -0.623 -0.422
C 2.194 0.631 -1.283
N 1.175 1.575 -0.844
C -0.169 1.001 -0.809
C -1.070 1.909 0.024
C -0.803 1.484 1.480
C -0.314 0.019 1.410
S -1.391 -1.193 2.250
C -1.865 -2.054 0.721
C -1.606 -1.051 -0.390
C -0.268 -0.363 -0.090
C 0.887 -1.310 -0.431
H 3.011 -1.310 -0.790
H 2.532 -0.346 0.596
H 3.156 1.143 -1.291
H 1.967 0.356 -2.317
H 1.417 1.917 0.079
H -0.512 0.909 -1.844
H -2.115 1.750 -0.236
H -0.842 2.958 -0.161
H -0.029 2.110 1.926
H -1.688 1.578 2.105
H 0.673 -0.072 1.862
H -1.268 -2.957 0.600
H -2.913 -2.337 0.793
H -1.583 -1.533 -1.370
H -2.414 -0.319 -0.395
H 0.880 -2.157 0.259
H 0.713 -1.715 -1.433

Rotational constants (GHz): 1.380, 0.734, 0.619

**C1CN[C@@H]2CC[C@H]3SCC[C@]23C1, C10H17NS**

29
C1CN[C@@H]2CC[C@H]3SCC[C@]23C1
C -0.753 -1.030 1.888
C -1.854 -1.547 0.933
N -1.577 -1.427 -0.511
C -1.051 -0.087 -0.678
C -1.053 0.703 -1.987
C -0.341 1.999 -1.503
C 0.847 1.335 -0.828
S 2.251 1.963 0.112
C 2.733 0.183 0.347
C 1.544 -0.748 -0.058
C 0.311 0.165 0.005
C -0.067 0.299 1.487
H 0.016 -1.800 1.977
H -1.191 -0.929 2.883
H -2.772 -0.983 1.112
H -2.070 -2.589 1.165
H -0.880 -2.111 -0.785
H -1.740 0.519 -0.077
H -2.064 0.872 -2.352
H -0.471 0.235 -2.784
H -0.981 2.548 -0.811
H -0.052 2.663 -2.315
H 1.339 0.852 -1.678
H 3.616 -0.023 -0.254
H 2.995 0.056 1.395
H 1.509 -1.598 0.620
H 1.699 -1.132 -1.066
H -0.741 1.145 1.631
H 0.797 0.468 2.131

Rotational constants (GHz): 1.327, 0.754, 0.584

**CCO[C@@](O)(Cl)[C@@](N)(c1nccnc1C(=O)O)S(=O)(=O)CCBr, C11H15BrClN3O6S**

38
CCO[C@@](O)(Cl)[C@@](N)(c1nccnc1C(=O)O)S(=O)(=O)CCBr
C 2.900 0.758 3.035
C 1.746 1.467 2.375
O 1.381 0.679 1.225
C 0.465 1.226 0.396
O -0.564 1.776 1.080
Cl 1.287 2.607 -0.593
C 0.075 0.107 -0.616
N 1.149 -0.222 -1.504
C -0.392 -1.158 0.138
N 0.233 -2.264 -0.259
C -0.051 -3.421 0.328
C -0.962 -3.489 1.367
N -1.589 -2.400 1.796
C -1.333 -1.244 1.181
C -2.216 -0.149 1.716
O -3.086 0.380 1.081
O -1.978 0.074 3.014
S -1.352 0.659 -1.717
O -1.939 1.858 -1.164
O -2.164 -0.497 -1.956
C -0.618 1.149 -3.273
C -0.403 -0.008 -4.219
Br 0.177 0.691 -5.939
H 3.748 0.688 2.357
H 2.609 -0.246 3.336
H 3.208 1.309 3.922
H 2.022 2.465 2.036
H 0.884 1.540 3.035
H -1.236 2.061 0.426
H 1.452 -1.172 -1.331
H 1.909 0.436 -1.418
H 0.468 -4.298 -0.035
H -1.189 -4.420 1.867
H -2.623 0.736 3.297
H 0.293 1.701 -3.058
H -1.368 1.843 -3.655
H 0.377 -0.671 -3.872
H -1.321 -0.554 -4.401

Rotational constants (GHz): 0.290, 0.121, 0.108

**CCO[C@@](O)(Cl)[C@](N)(c1nccnc1C(=O)O)S(=O)(=O)CCBr, C11H15BrClN3O6S**

38
CCO[C@@](O)(Cl)[C@](N)(c1nccnc1C(=O)O)S(=O)(=O)CCBr
C 0.555 -3.921 -1.061
C -0.453 -3.561 0.004
O -0.146 -2.268 0.572
C -0.901 -1.232 0.156
O -1.010 -1.203 -1.200
Cl -2.631 -1.382 0.874
C -0.326 0.054 0.824
N -0.199 -0.033 2.247
C -1.078 1.310 0.431
N -1.602 1.339 -0.797
C -2.230 2.443 -1.193
C -2.318 3.547 -0.360
N -1.795 3.541 0.863
C -1.180 2.430 1.271
C -0.690 2.540 2.704
O -1.467 2.458 3.612
O 0.589 2.864 2.868
S 1.467 0.339 0.349
O 2.274 -0.592 1.075
O 1.692 1.756 0.532
C 1.648 0.016 -1.391
C 3.070 0.370 -1.782
Br 3.307 -0.013 -3.668
H 1.566 -3.858 -0.661
H 0.382 -4.943 -1.397
H 0.467 -3.258 -1.918
H -0.409 -4.253 0.841
H -1.469 -3.547 -0.385
H -1.416 -0.336 -1.415
H -1.112 -0.118 2.679
H 0.367 -0.833 2.499
H -2.657 2.441 -2.185
H -2.813 4.453 -0.680
H 1.087 2.662 2.058
H 0.920 0.627 -1.921
H 1.432 -1.036 -1.549
H 3.797 -0.231 -1.247
H 3.281 1.425 -1.646

Rotational constants (GHz): 0.248, 0.137, 0.115